# Bond dissociation enthalpy by substituent, calculated (gas phase, 298.15 K, ±2 kJ/mol)

| substituent | molecule | product | bond dissociation enthalpy (kJ/mol) |
| --- | --- | --- | --- |
| vinyl | C=CCNc1cccc(N)c1 | [CH2]C=C + [NH]c1cccc(N)c1 | 244 |
| ethynyl | C#CCNc1cccc(N)c1 | C#C[CH2] + [NH]c1cccc(N)c1 | 251 |
| phenyl | Nc1cccc(NCc2ccccc2)c1 | [NH]c1cccc(N)c1 + [CH2]c1ccccc1 | 256 |
| cyano | N#CCNc1cccc(N)c1 | [CH2]C#N + [NH]c1cccc(N)c1 | 266 |
| methylthio | CSCNc1cccc(N)c1 | [CH2]SC + [NH]c1cccc(N)c1 | 276 |
| formyl | Nc1cccc(NCC=O)c1 | [NH]c1cccc(N)c1 + [CH2]C=O | 279 |
| dimethylamino | CN(C)CNc1cccc(N)c1 | [CH2]N(C)C + [NH]c1cccc(N)c1 | 283 |
| mercapto | Nc1cccc(NCS)c1 | [NH]c1cccc(N)c1 + [CH2]S | 285 |
| acetyl | CC(=O)CNc1cccc(N)c1 | [CH2]C(C)=O + [NH]c1cccc(N)c1 | 286 |
| carboxy | Nc1cccc(NCC(=O)O)c1 | [NH]c1cccc(N)c1 + [CH2]C(=O)O | 289 |
| amino | NCNc1cccc(N)c1 | [CH2]N + [NH]c1cccc(N)c1 | 289 |
| methoxycarbonyl | COC(=O)CNc1cccc(N)c1 | [CH2]C(=O)OC + [NH]c1cccc(N)c1 | 290 |
| acetamido | CC(=O)NCNc1cccc(N)c1 | [CH2]NC(C)=O + [NH]c1cccc(N)c1 | 295 |
| cyclopropyl | Nc1cccc(NCC2CC2)c1 | [NH]c1cccc(N)c1 + [CH2]C1CC1 | 296 |
| H | CNc1cccc(N)c1 | [CH3] + [NH]c1cccc(N)c1 | 301 |
| carbamoyl | NC(=O)CNc1cccc(N)c1 | [CH2]C(N)=O + [NH]c1cccc(N)c1 | 301 |
| methyl | CCNc1cccc(N)c1 | [CH2]C + [NH]c1cccc(N)c1 | 304 |
| ethyl | CCCNc1cccc(N)c1 | [CH2]CC + [NH]c1cccc(N)c1 | 305 |
| tert-butyl | CC(C)(C)CNc1cccc(N)c1 | [CH2]C(C)(C)C + [NH]c1cccc(N)c1 | 307 |
| isopropyl | CC(C)CNc1cccc(N)c1 | [CH2]C(C)C + [NH]c1cccc(N)c1 | 307 |
| trifluoromethyl | Nc1cccc(NCC(F)(F)F)c1 | [NH]c1cccc(N)c1 + [CH2]C(F)(F)F | 309 |
| hydroxymethyl | Nc1cccc(NCCO)c1 | [NH]c1cccc(N)c1 + [CH2]CO | 310 |
| methoxy | COCNc1cccc(N)c1 | [CH2]OC + [NH]c1cccc(N)c1 | 310 |
| hydroxy | Nc1cccc(NCO)c1 | [NH]c1cccc(N)c1 + [CH2]O | 313 |
| chloro | Nc1cccc(NCCl)c1 | [NH]c1cccc(N)c1 + [CH2]Cl | 314 |
| aminomethyl | NCCNc1cccc(N)c1 | [CH2]CN + [NH]c1cccc(N)c1 | 314 |
| benzyl | Nc1cccc(NCCc2ccccc2)c1 | [NH]c1cccc(N)c1 + [CH2]Cc1ccccc1 | 314 |
| nitro | Nc1cccc(NC[N+](=O)[O-])c1 | [NH]c1cccc(N)c1 + [CH2][N+](=O)[O-] | 320 |
| bromo | Nc1cccc(NCBr)c1 | [NH]c1cccc(N)c1 + [CH2]Br | 321 |
| methylsulfonyl | CS(=O)(=O)CNc1cccc(N)c1 | [CH2]S(C)(=O)=O + [NH]c1cccc(N)c1 | 322 |
| acetoxy | CC(=O)OCNc1cccc(N)c1 | [CH2]OC(C)=O + [NH]c1cccc(N)c1 | 326 |
| fluoro | Nc1cccc(NCF)c1 | [NH]c1cccc(N)c1 + [CH2]F | 338 |

| substituent | molecule | product | bond dissociation enthalpy (kJ/mol) |
| --- | --- | --- | --- |
| methoxy | COc1cccc(NCCl)c1 | COc1cccc([NH])c1 + [CH2]Cl | 311 |
| methylthio | CSc1cccc(NCCl)c1 | CSc1cccc([NH])c1 + [CH2]Cl | 311 |
| methyl | Cc1cccc(NCCl)c1 | Cc1cccc([NH])c1 + [CH2]Cl | 312 |
| hydroxy | Oc1cccc(NCCl)c1 | [NH]c1cccc(O)c1 + [CH2]Cl | 312 |
| aminomethyl | NCc1cccc(NCCl)c1 | [NH]c1cccc(CN)c1 + [CH2]Cl | 313 |
| H | ClCNc1ccccc1 | [CH2]Cl + [NH]c1ccccc1 | 313 |
| tert-butyl | CC(C)(C)c1cccc(NCCl)c1 | CC(C)(C)c1cccc([NH])c1 + [CH2]Cl | 313 |
| ethyl | CCc1cccc(NCCl)c1 | CCc1cccc([NH])c1 + [CH2]Cl | 313 |
| hydroxymethyl | OCc1cccc(NCCl)c1 | [NH]c1cccc(CO)c1 + [CH2]Cl | 313 |
| benzyl | ClCNc1cccc(Cc2ccccc2)c1 | [CH2]Cl + [NH]c1cccc(Cc2ccccc2)c1 | 313 |
| isopropyl | CC(C)c1cccc(NCCl)c1 | CC(C)c1cccc([NH])c1 + [CH2]Cl | 313 |
| vinyl | C=Cc1cccc(NCCl)c1 | C=Cc1cccc([NH])c1 + [CH2]Cl | 313 |
| dimethylamino | CN(C)c1cccc(NCCl)c1 | CN(C)c1cccc([NH])c1 + [CH2]Cl | 314 |
| amino | Nc1cccc(NCCl)c1 | [NH]c1cccc(N)c1 + [CH2]Cl | 314 |
| cyclopropyl | ClCNc1cccc(C2CC2)c1 | [CH2]Cl + [NH]c1cccc(C2CC2)c1 | 314 |
| mercapto | Sc1cccc(NCCl)c1 | [NH]c1cccc(S)c1 + [CH2]Cl | 314 |
| ethynyl | C#Cc1cccc(NCCl)c1 | C#Cc1cccc([NH])c1 + [CH2]Cl | 315 |
| phenyl | ClCNc1cccc(-c2ccccc2)c1 | [CH2]Cl + [NH]c1cccc(-c2ccccc2)c1 | 315 |
| acetoxy | CC(=O)Oc1cccc(NCCl)c1 | CC(=O)Oc1cccc([NH])c1 + [CH2]Cl | 315 |
| bromo | ClCNc1cccc(Br)c1 | [CH2]Cl + [NH]c1cccc(Br)c1 | 315 |
| carbamoyl | NC(=O)c1cccc(NCCl)c1 | [NH]c1cccc(C(N)=O)c1 + [CH2]Cl | 315 |
| chloro | ClCNc1cccc(Cl)c1 | [CH2]Cl + [NH]c1cccc(Cl)c1 | 315 |
| fluoro | Fc1cccc(NCCl)c1 | [NH]c1cccc(F)c1 + [CH2]Cl | 315 |
| acetyl | CC(=O)c1cccc(NCCl)c1 | CC(=O)c1cccc([NH])c1 + [CH2]Cl | 315 |
| acetamido | CC(=O)Nc1cccc(NCCl)c1 | CC(=O)Nc1cccc([NH])c1 + [CH2]Cl | 316 |
| methoxycarbonyl | COC(=O)c1cccc(NCCl)c1 | COC(=O)c1cccc([NH])c1 + [CH2]Cl | 316 |
| formyl | O=Cc1cccc(NCCl)c1 | [NH]c1cccc(C=O)c1 + [CH2]Cl | 316 |
| carboxy | O=C(O)c1cccc(NCCl)c1 | [NH]c1cccc(C(=O)O)c1 + [CH2]Cl | 317 |
| trifluoromethyl | FC(F)(F)c1cccc(NCCl)c1 | [NH]c1cccc(C(F)(F)F)c1 + [CH2]Cl | 317 |
| cyano | N#Cc1cccc(NCCl)c1 | N#Cc1cccc([NH])c1 + [CH2]Cl | 318 |
| nitro | O=[N+]([O-])c1cccc(NCCl)c1 | [NH]c1cccc([N+](=O)[O-])c1 + [CH2]Cl | 319 |
| methylsulfonyl | CS(=O)(=O)c1cccc(NCCl)c1 | CS(=O)(=O)c1cccc([NH])c1 + [CH2]Cl | 320 |